**Enthalpies of isomers (calculated, isolated molecules, 298.15 K, machine-learned potential, ±0.2 kcal/mol)**

C5H11NO2Si:

isomer,enthalpy above the lowest of these (kcal/mol)
CO/C(C[SiH3])=N\CC=O,2.9
CO/C(C[SiH3])=N/CC=O,0.0

C5H10BNO6:

isomer,enthalpy above the lowest of these (kcal/mol)
C[C@@]1(CO)[C@H](B(O)O)[C@]1(O)[N+](=O)[O-],3.6
C[C@@]1(CO)[C@@H](B(O)O)[C@]1(O)[N+](=O)[O-],3.4
C[C@@]1(CO)[C@@H](B(O)O)[C@@]1(O)[N+](=O)[O-],2.5
C[C@@]1(CO)[C@H](B(O)O)[C@@]1(O)[N+](=O)[O-],0.0

C13H11F3OS:

isomer,enthalpy above the lowest of these (kcal/mol)
C=C[C@@H](S/C=C\C=O)c1ccc(C(F)(F)F)cc1,0.5
C=C[C@@H](S/C=C/C=O)c1ccc(C(F)(F)F)cc1,0.0

C9H16O2Si:

isomer,enthalpy above the lowest of these (kcal/mol)
C[Si](C)(C)/C=C\C(=O)C[C@@H]1CO1,0.9
C[Si](C)(C)/C=C/C(=O)C[C@@H]1CO1,0.0

C12H10ClNO:

isomer,enthalpy above the lowest of these (kcal/mol)
C=C(Cl)CO/C=C/c1ccc(C#N)cc1,0.7
C=C(Cl)CO/C=C\c1ccc(C#N)cc1,0.0

C4H6FNO2:

isomer,enthalpy above the lowest of these (kcal/mol)
O=C1N[C@@H](O)[C@@H]1CF,1.3
O=C1N[C@@H](O)[C@H]1CF,0.0